# Reaction energies (computed, isolated molecules, 298.15 K, ±3 kJ/mol)

reaction	type	ΔH (kJ/mol)	ΔG (kJ/mol)
CC1CCCCC1S + ClCl -> CC1CCC(Cl)CC1S + Cl	chlorination of a saturated carbon	-133.1	-130.1
CC1CCCCC1S + ClCl -> CC1(Cl)CCCCC1S + Cl	chlorination of a saturated carbon	-139.7	-134.3
COCSCS(C)(=O)=O + ClCl -> CS(=O)(=O)CSCOCCl + Cl	chlorination of a saturated carbon	-133.3	-129.2
COCSCS(C)(=O)=O + ClCl -> COCSC(Cl)S(C)(=O)=O + Cl	chlorination of a saturated carbon	-98.4	-93.2
COCSCS(C)(=O)=O + OO -> COCS(=O)CS(C)(=O)=O + O	oxidation of the sulfur atom with hydrogen peroxide	-197.6	-191.9
CC(=O)Oc1ccc(S(C)(=O)=O)nn1 + O -> CC(=O)O + CS(=O)(=O)c1ccc(O)nn1	hydrolysis of the C(=O)-O bond	-35.5	-40.4
CC(=O)Oc1ccc(S(C)(=O)=O)nn1 + O[N+](=O)[O-] -> CC(=O)Oc1nnc(S(C)(=O)=O)cc1[N+](=O)[O-] + O	nitration of the aromatic ring with nitric acid	-87.7	-79.5
CC(=O)Oc1ccc(S(C)(=O)=O)nn1 + ClCl -> CC(=O)Oc1nnc(S(C)(=O)=O)cc1Cl + Cl	chlorination of the aromatic ring	-112.2	-109.2
CC(=O)Oc1ccc(S(C)(=O)=O)nn1 + O[N+](=O)[O-] -> CC(=O)Oc1cc([N+](=O)[O-])c(S(C)(=O)=O)nn1 + O	nitration of the aromatic ring with nitric acid	-71.1	-63.8
CC(=O)Oc1ccc(S(C)(=O)=O)nn1 + C -> CC + CS(=O)(=O)c1ccc(OC=O)nn1	exchange of groups with methane	43.9	41.8
CC(=O)Oc1ccc(S(C)(=O)=O)nn1 + ClCl -> CS(=O)(=O)c1ccc(OC(=O)CCl)nn1 + Cl	chlorination of a saturated carbon	-91.1	-86.8
CC(=O)Oc1ccc(S(C)(=O)=O)nn1 + ClCl -> CC(=O)Oc1cc(Cl)c(S(C)(=O)=O)nn1 + Cl	chlorination of the aromatic ring	-101.4	-98.5
CC(=O)Oc1ccc(S(C)(=O)=O)nn1 + ClCl -> CC(=O)Oc1ccc(S(=O)(=O)CCl)nn1 + Cl	chlorination of a saturated carbon	-95.8	-92.2